## Enthalpies of isomers of C11H7N9O2 (calculated, gas phase, 298.15 K, machine-learned potential, ±1.3 kJ/mol)

isomer: ΔH relative to the lowest isomer listed (kJ/mol)
- N#CNc1cnc(N(O)/C=N/c2cnnc3nccnc23)o1: 0
- N#CNc1cnc(N(O)/C=N\c2cnnc3nccnc23)o1: 15